Calculated conformers of N#CC/N=C/C=C/c1ccc(N)cc1 (gas phase, atoms numbered as in the SMILES, hydrogens last, from a machine-learned potential, ±0.1 kcal/mol)

| conformer | shape | relative energy (kcal/mol) |
| --- | --- | --- |
| 1 | C2-C3-N4-C5 120°; N4-C5-C6-C7 180°; C6-C7-C8-C9 -1°; C10-C11-N12-H22 -158° | 0.00 |
| 2 | C2-C3-N4-C5 121°; N4-C5-C6-C7 4°; C6-C7-C8-C9 -179°; C10-C11-N12-H22 -157° | 2.61 |